## Reaction enthalpies from bond strengths, computed (gas phase, 298.15 K, bond dissociation enthalpies in kcal/mol, from a machine-learned potential, ±0.7 kcal/mol)

C#CC(C=C)CC(C=C)c1ccc([N+](=O)[O-])cc1 + CCl -> C + C#CC(C=C)CC(C=C)c1ccc([N+](=O)[O-])cc1Cl; broken H-C in C#CC(C=C)CC(C=C)c1ccc([N+](=O)[O-])cc1 112.9, C-Cl in CCl 83.6; formed H-C in C 104.7, C-Cl in C#CC(C=C)CC(C=C)c1ccc([N+](=O)[O-])cc1Cl 94.5; ΔH 196.5 - 199.2 = -2.7 kcal/mol